Calculated electron affinities of radicals (isolated molecules, 298.15 K, ±0.5 kcal/mol):

radical                         anion                            electron affinity (kcal/mol)
[CH2]C(=O)Nc1cscc1[N+](=O)[O-]  [CH2-]C(=O)Nc1cscc1[N+](=O)[O-]  50.5
CC(=O)[N]c1cscc1[N+](=O)[O-]    CC(=O)[N-]c1cscc1[N+](=O)[O-]    72.3